Computed forces (±0.009 eV/Å), one bond to hydrogen stretched or pressed. Atoms in the order of the SMILES, hydrogens last

molecule,bond,relaxed length (Å),length (Å),"force on H, away from its neighbour (eV/Å)",energy above the relaxed shape (eV)
CO[C@@H]1NC(=O)[C@@H]1N,N8–H16,1.011,1.213,-4.805,0.602
C=CCNC(=S)NC(C)(C)C,C3–H15,1.091,1.199,-2.606,0.158
OCC[C@@H](O)[C@H](O)c1ccco1,C11–H24,1.073,1.396,-5.065,1.092
Cc1ccc(/C=C(/C(N)=O)C2CC2)cc1,N9–H22,1.004,0.924,4.780,0.174
O=C/C=C/[C@@H]1C[C@H]1Br,C5–H12,1.079,1.403,-4.731,1.037
COOCCCF,C1–H9,1.090,1.198,-2.604,0.156
C=C[C@@H](OC(=O)C[Si](C)(C)C)C1CC1,C7–H20,1.090,1.199,-2.661,0.161